# Conformers (calculated, isolated molecules, atoms numbered as in the SMILES, hydrogens last, ±0.4 kJ/mol)

## C[Si](C)(CS(C)(=O)=O)[C@]1(Cl)CCC[C@H]1F

| conformer | shape | relative energy (kJ/mol) |
| --- | --- | --- |
| 1 | C1-Si2-C4-S5 -175°; Si2-C4-S5-C6 -169°; C1-Si2-C9-Cl10 -49° | 0.00 |
| 2 | C1-Si2-C4-S5 81°; Si2-C4-S5-C6 -169°; C1-Si2-C9-Cl10 66° | 0.22 |
| 3 | C1-Si2-C4-S5 17°; Si2-C4-S5-C6 166°; C1-Si2-C9-Cl10 166° | 2.19 |
| 4 | C1-Si2-C4-S5 -84°; Si2-C4-S5-C6 167°; C1-Si2-C9-Cl10 -61° | 3.99 |

## C[Si](C)(CS(C)(=O)=O)[C@H]1[C@H](Br)CC[C@@H]1C(=O)O

| conformer | shape | relative energy (kJ/mol) |
| --- | --- | --- |
| 1 | C1-Si2-C4-S5 -29°; Si2-C4-S5-C6 -164°; C1-Si2-C9-C10 -62°; C13-C14-C15-O16 -123°; C14-C15-O17-H36 178° | 0.00 |
| 2 | C1-Si2-C4-S5 58°; Si2-C4-S5-C6 -179°; C1-Si2-C9-C10 -156°; C13-C14-C15-O16 -112°; C14-C15-O17-H36 -180° | 1.12 |
| 3 | C1-Si2-C4-S5 -20°; Si2-C4-S5-C6 -171°; C1-Si2-C9-C10 -55°; C13-C14-C15-O16 -49°; C14-C15-O17-H36 4°; hydrogen bond O17-H···O8 1.81 Å | 7.33 |
| 4 | C1-Si2-C4-S5 13°; Si2-C4-S5-C6 174°; C1-Si2-C9-C10 -59°; C13-C14-C15-O16 -107°; C14-C15-O17-H36 -178° | 7.99 |
| 5 | C1-Si2-C4-S5 -159°; Si2-C4-S5-C6 -166°; C1-Si2-C9-C10 54°; C13-C14-C15-O16 -46°; C14-C15-O17-H36 6°; hydrogen bond O17-H···O7 1.95 Å | 9.32 |

## C[Si](C)(CS(C)(=O)=O)[C@H]1[C@H](C(=O)O)CC[C@H]1Br

| conformer | shape | relative energy (kJ/mol) |
| --- | --- | --- |
| 1 | C1-Si2-C4-S5 152°; Si2-C4-S5-C6 159°; C1-Si2-C9-C10 -174°; C9-C10-C11-O12 -6°; C10-C11-O13-H31 -179° | 0.00 |
| 2 | C1-Si2-C4-S5 -44°; Si2-C4-S5-C6 -160°; C1-Si2-C9-C10 -149°; C9-C10-C11-O12 -4°; C10-C11-O13-H31 179° | 2.83 |
| 3 | C1-Si2-C4-S5 162°; Si2-C4-S5-C6 165°; C1-Si2-C9-C10 -28°; C9-C10-C11-O12 -103°; C10-C11-O13-H31 -172° | 5.42 |
| 4 | C1-Si2-C4-S5 -45°; Si2-C4-S5-C6 -169°; C1-Si2-C9-C10 -154°; C9-C10-C11-O12 103°; C10-C11-O13-H31 177° | 11.94 |

## C[Si](C)(CS(C)(=O)=O)[C@H]1[C@@H](Br)CC[C@H]1C(=O)O

| conformer | shape | relative energy (kJ/mol) |
| --- | --- | --- |
| 1 | C1-Si2-C4-S5 -8°; Si2-C4-S5-C6 -173°; C1-Si2-C9-C10 157°; C13-C14-C15-O16 23°; C14-C15-O17-H36 -160°; hydrogen bond O17-H···O8 1.90 Å | 0.00 |
| 2 | C1-Si2-C4-S5 -73°; Si2-C4-S5-C6 167°; C1-Si2-C9-C10 175°; C13-C14-C15-O16 146°; C14-C15-O17-H36 -177° | 7.05 |
| 3 | C1-Si2-C4-S5 -170°; Si2-C4-S5-C6 -175°; C1-Si2-C9-C10 -79°; C13-C14-C15-O16 24°; C14-C15-O17-H36 -179° | 11.19 |
| 4 | C1-Si2-C4-S5 -159°; Si2-C4-S5-C6 -169°; C1-Si2-C9-C10 -171°; C13-C14-C15-O16 142°; C14-C15-O17-H36 -178° | 11.43 |
| 5 | C1-Si2-C4-S5 80°; Si2-C4-S5-C6 -172°; C1-Si2-C9-C10 59°; C13-C14-C15-O16 135°; C14-C15-O17-H36 -178° | 17.02 |

## C[Si](C)(CS(C)(=O)=O)[C@@H]1[C@H](C(=O)O)CC[C@H]1Br

| conformer | shape | relative energy (kJ/mol) |
| --- | --- | --- |
| 1 | C1-Si2-C4-S5 -43°; Si2-C4-S5-C6 -164°; C1-Si2-C9-C10 -18°; C9-C10-C11-O12 -12°; C10-C11-O13-H31 178° | 0.00 |
| 2 | C1-Si2-C4-S5 81°; Si2-C4-S5-C6 -154°; C1-Si2-C9-C10 -152°; C9-C10-C11-O12 -73°; C10-C11-O13-H31 1°; hydrogen bond O13-H···O7 1.79 Å | 0.99 |
| 3 | C1-Si2-C4-S5 -47°; Si2-C4-S5-C6 -173°; C1-Si2-C9-C10 -19°; C9-C10-C11-O12 -25°; C10-C11-O13-H31 178° | 7.66 |
| 4 | C1-Si2-C4-S5 176°; Si2-C4-S5-C6 -111°; C1-Si2-C9-C10 109°; C9-C10-C11-O12 -14°; C10-C11-O13-H31 178° | 8.53 |
| 5 | C1-Si2-C4-S5 41°; Si2-C4-S5-C6 165°; C1-Si2-C9-C10 165°; C9-C10-C11-O12 -92°; C10-C11-O13-H31 -178° | 9.28 |

## C[Si](C)(CS(C)(=O)=O)c1cc(CN)[nH]n1

| conformer | shape | relative energy (kJ/mol) |
| --- | --- | --- |
| 1 | C1-Si2-C4-S5 -165°; Si2-C4-S5-C6 81°; C1-Si2-C9-C10 -149°; C10-C11-C12-N13 -152°; C11-C12-N13-H30 -168° | 0.00 |
| 2 | C1-Si2-C4-S5 60°; Si2-C4-S5-C6 180°; C1-Si2-C9-C10 -67°; C10-C11-C12-N13 152°; C11-C12-N13-H30 170° | 1.62 |
| 3 | C1-Si2-C4-S5 68°; Si2-C4-S5-C6 -176°; C1-Si2-C9-C10 -108°; C10-C11-C12-N13 -151°; C11-C12-N13-H30 73° | 1.66 |
| 4 | C1-Si2-C4-S5 37°; Si2-C4-S5-C6 167°; C1-Si2-C9-C10 -21°; C10-C11-C12-N13 -150°; C11-C12-N13-H30 72° | 3.27 |
| 5 | C1-Si2-C4-S5 75°; Si2-C4-S5-C6 85°; C1-Si2-C9-C10 -20°; C10-C11-C12-N13 -153°; C11-C12-N13-H30 74° | 5.39 |